Electron affinities of radicals, calculated (gas phase, 298.15 K, ±0.02 eV)

radical: anion, electron affinity (eV)
O=CC1CCC[N]C1: O=CC1CCC[N-]C1, 1.181
O=C[C]1CCCNC1: O=C[C-]1CCCNC1, 1.772
[CH2]C(=O)Nc1ncno1: [CH2-]C(=O)Nc1ncno1, 2.374
O=C(O)[C]1CC(=O)N(F)C1: O=C(O)[C-]1CC(=O)N(F)C1, 2.402
CC(=O)c1ncccc1[S]: CC(=O)c1ncccc1[S-], 2.686
O=C(O)C1[CH]C(=O)N(F)C1: O=C(O)C1[CH-]C(=O)N(F)C1, 2.854
[O]C(=O)C1CC(=O)N(F)C1: O=C([O-])C1CC(=O)N(F)C1, 4.142